# Tautomers, computed (isolated molecules, 298.15 K, machine-learned potential, ±0.6 kcal/mol)

tautomer A                        tautomer B                        ΔH (A to B) (kcal/mol)  ΔG (A to B) (kcal/mol)  B at equilibrium (%)
N#CC=C(O)NC1=CC=CC(=S)C1          N#CCC(=O)Nc1cccc(S)c1             -38.4                   -38.7                   >99
N#CC=C(O)NC1=CC(=S)CC=C1          N#CCC(=O)Nc1cccc(S)c1             -37.7                   -37.9                   >99
N#CCC(O)=NC1=CC=CC(=S)C1          N#CCC(=O)Nc1cccc(S)c1             -36.0                   -36.3                   >99
N#CCC(=O)NC1=CC(=S)CC=C1          N#CCC(=O)Nc1cccc(S)c1             -23.6                   -23.6                   >99
N#CC=C(O)Nc1cccc([N+](=O)[O-])c1  N#CCC(=O)Nc1cccc([N+](=O)[O-])c1  -15.5                   -15.7                   >99
N#CCC(O)=Nc1cccc([N+](=O)[O-])c1  N#CCC(=O)Nc1cccc([N+](=O)[O-])c1  -12.5                   -12.9                   >99
N#CCC(O)=Nc1ccccc1                N#CCC(=O)Nc1ccccc1                -12.7                   -13.0                   >99
N#CC=C(O)Nc1ccccc1                N#CCC(=O)Nc1ccccc1                -14.9                   -15.1                   >99
N#Cc1cccc(NC(O)=CBr)c1            N#Cc1cccc(NC(=O)CBr)c1            -22.8                   -23.0                   >99
N#Cc1cccc(N=C(O)CBr)c1            N#Cc1cccc(NC(=O)CBr)c1            -12.8                   -13.0                   >99
N#Cc1cccc(NC(O)=CC(=N)O)c1        N#Cc1cccc(NC(=O)CC(N)=O)c1        -29.1                   -29.8                   >99
N#Cc1cccc(NC(O)=CC(N)=O)c1        N#Cc1cccc(NC(=O)CC(N)=O)c1        -9.9                    -10.4                   >99
N#Cc1cccc(N=C(O)CC(=N)O)c1        N#Cc1cccc(NC(=O)CC(N)=O)c1        -26.8                   -27.7                   >99
N#Cc1cccc(N=C(O)C=C(N)O)c1        N#Cc1cccc(NC(=O)CC(N)=O)c1        -20.6                   -21.5                   >99
N#Cc1cccc(N=C(O)CC2CC2)c1         N#Cc1cccc(NC(=O)CC2CC2)c1         -10.8                   -11.0                   >99
N#Cc1cccc(NC(O)=CC2CC2)c1         N#Cc1cccc(NC(=O)CC2CC2)c1         -23.0                   -23.1                   >99